# Conformers, calculated (gas phase, atoms numbered as in the SMILES, hydrogens last, ±0.1 kcal/mol)

## C(=N/[C@H]1CCCC[C@H]2[C@H]3CCC[C@@H]3[C@H]21)/N1CCOC1

| conformer | shape | ΔE (kcal/mol) |
| --- | --- | --- |
| 1 | C1-N2-C3-C4 113°; N2-C1-N15-C16 178° | 0.00 |
| 2 | C1-N2-C3-C4 121°; N2-C1-N15-C16 49° | 0.06 |
| 3 | C1-N2-C3-C4 171°; N2-C1-N15-C16 -47° | 1.01 |
| 4 | C1-N2-C3-C4 165°; N2-C1-N15-C16 -37° | 1.65 |
| 5 | C1-N2-C3-C4 149°; N2-C1-N15-C16 -49° | 1.76 |

## C#CC[C@H]1CCC=C1C(C)=O

| conformer | shape | ΔE (kcal/mol) |
| --- | --- | --- |
| 1 | C2-C3-C4-C5 -56°; C7-C8-C9-C10 -1° | 0.00 |
| 2 | C2-C3-C4-C5 66°; C7-C8-C9-C10 -5° | 0.50 |
| 3 | C2-C3-C4-C5 -169°; C7-C8-C9-C10 21° | 2.94 |
| 4 | C2-C3-C4-C5 69°; C7-C8-C9-C10 -167° | 3.17 |
| 5 | C2-C3-C4-C5 -55°; C7-C8-C9-C10 -167° | 3.80 |

## CSCSCC(C)(C)C

| conformer | shape | ΔE (kcal/mol) |
| --- | --- | --- |
| 1 | C1-S2-C3-S4 63°; S2-C3-S4-C5 62°; C3-S4-C5-C6 96°; S4-C5-C6-C7 -179° | 0.00 |
| 2 | C1-S2-C3-S4 63°; S2-C3-S4-C5 65°; C3-S4-C5-C6 -151°; S4-C5-C6-C7 -57° | 0.25 |
| 3 | C1-S2-C3-S4 -63°; S2-C3-S4-C5 -64°; C3-S4-C5-C6 145°; S4-C5-C6-C7 57° | 0.25 |
| 4 | C1-S2-C3-S4 64°; S2-C3-S4-C5 68°; C3-S4-C5-C6 -160°; S4-C5-C6-C7 -175° | 0.29 |
| 5 | C1-S2-C3-S4 -170°; S2-C3-S4-C5 72°; C3-S4-C5-C6 97°; S4-C5-C6-C7 62° | 2.08 |

## CNc1c(C#CCCO)ccnc1F

| conformer | shape | ΔE (kcal/mol) |
| --- | --- | --- |
| 1 | C1-N2-C3-C4 -150°; C6-C7-C8-O9 59°; C7-C8-O9-H23 -69° | 0.00 |
| 2 | C1-N2-C3-C4 -148°; C6-C7-C8-O9 58°; C7-C8-O9-H23 180° | 0.11 |
| 3 | C1-N2-C3-C4 -154°; C6-C7-C8-O9 53°; C7-C8-O9-H23 64° | 0.13 |
| 4 | C1-N2-C3-C4 -146°; C6-C7-C8-O9 180°; C7-C8-O9-H23 179° | 1.23 |
| 5 | C1-N2-C3-C4 146°; C6-C7-C8-O9 -180°; C7-C8-O9-H23 -180° | 1.28 |

## c1cc(CSCc2ccncc2)ccn1

| conformer | shape | ΔE (kcal/mol) |
| --- | --- | --- |
| 1 | C2-C3-C4-S5 -126°; C3-C4-S5-C6 59°; C4-S5-C6-C7 60°; S5-C6-C7-C8 -126° | 0.00 |
| 2 | C2-C3-C4-S5 136°; C3-C4-S5-C6 -59°; C4-S5-C6-C7 -58°; S5-C6-C7-C8 116° | 0.08 |
| 3 | C2-C3-C4-S5 -54°; C3-C4-S5-C6 -84°; C4-S5-C6-C7 53°; S5-C6-C7-C8 56° | 1.26 |
| 4 | C2-C3-C4-S5 -92°; C3-C4-S5-C6 -176°; C4-S5-C6-C7 -61°; S5-C6-C7-C8 -68° | 2.05 |
| 5 | C2-C3-C4-S5 121°; C3-C4-S5-C6 -61°; C4-S5-C6-C7 168°; S5-C6-C7-C8 89° | 2.11 |

## O=[N+]([O-])c1ccc(COB(O)O)cc1

| conformer | shape | ΔE (kcal/mol) |
| --- | --- | --- |
| 1 | O1-N2-C4-C5 0°; C6-C7-C8-O9 -56°; C7-C8-O9-B10 -83°; C8-O9-B10-O11 179°; O9-B10-O11-H19 0° | 0.00 |
| 2 | O1-N2-C4-C5 -179°; C6-C7-C8-O9 -157°; C7-C8-O9-B10 87°; C8-O9-B10-O11 2°; O9-B10-O11-H19 180° | 0.03 |
| 3 | O1-N2-C4-C5 180°; C6-C7-C8-O9 148°; C7-C8-O9-B10 -72°; C8-O9-B10-O11 6°; O9-B10-O11-H19 10° | 3.60 |
| 4 | O1-N2-C4-C5 0°; C6-C7-C8-O9 -35°; C7-C8-O9-B10 -71°; C8-O9-B10-O11 6°; O9-B10-O11-H19 10° | 3.90 |